Electron affinities of radicals, calculated (isolated molecules, 298.15 K, machine-learned potential, ±0.5 kcal/mol):

| radical | anion | electron affinity (kcal/mol) |
| --- | --- | --- |
| FC(F)(F)C1=C[N]C=N1 | FC(F)(F)c1c[n-]cn1 | 79.0 |